Calculated conformers (isolated molecules, atoms numbered as in the SMILES, hydrogens last, ±0.4 kJ/mol)

**C=CCCNC(=O)[C@@H](N)CC(=O)O**

conformer  shape                                                                                                                                                   ΔE (kJ/mol)
1          C1-C2-C3-C4 114°; C2-C3-C4-N5 -56°; C3-C4-N5-C6 96°; C4-N5-C6-O7 14°; N5-C6-C8-N9 29°; hydrogen bond N5-H···N9 2.15 Å; hydrogen bond O13-H···O7 1.84 Å  0.0
2          C1-C2-C3-C4 114°; C2-C3-C4-N5 -61°; C3-C4-N5-C6 -153°; C4-N5-C6-O7 1°; N5-C6-C8-N9 27°; hydrogen bond O13-H···O7 1.85 Å                                 4.6
3          C1-C2-C3-C4 2°; C2-C3-C4-N5 179°; C3-C4-N5-C6 163°; C4-N5-C6-O7 -4°; N5-C6-C8-N9 17°                                                                    10.2
4          C1-C2-C3-C4 10°; C2-C3-C4-N5 67°; C3-C4-N5-C6 95°; C4-N5-C6-O7 1°; N5-C6-C8-N9 160°; hydrogen bond N5-H···O12 2.13 Å                                    12.7
5          C1-C2-C3-C4 118°; C2-C3-C4-N5 178°; C3-C4-N5-C6 160°; C4-N5-C6-O7 -5°; N5-C6-C8-N9 153°; hydrogen bond N5-H···O12 2.12 Å                                13.6

**CO[C@H]1CC[C@@H](P(C)C)CC1**

conformer  shape                                                                    ΔE (kJ/mol)
1          C1-O2-C3-C4 170°; C5-C6-P7-C8 -54°; O2 on C3 axial; P7 on C6 equatorial  0.0
2          C1-O2-C3-C4 69°; C5-C6-P7-C8 -54°; O2 on C3 axial; P7 on C6 equatorial   0.2
3          C1-O2-C3-C4 174°; C5-C6-P7-C8 -161°                                      17.1
4          C1-O2-C3-C4 159°; C5-C6-P7-C8 -77°                                       17.7
5          C1-O2-C3-C4 171°; C5-C6-P7-C8 -63°                                       19.3

**O=C(O)[C@@H](NS)OC(F)(F)F**

conformer  shape                                                                                                                         ΔE (kJ/mol)
1          O1-C2-O3-H12 -1°; O1-C2-C4-N5 -34°; C2-C4-N5-S6 -177°; C4-N5-S6-H15 -65°; C2-C4-O7-C8 113°                                    0.0
2          O1-C2-O3-H12 -2°; O1-C2-C4-N5 -38°; C2-C4-N5-S6 178°; C4-N5-S6-H15 115°; C2-C4-O7-C8 108°                                     5.9
3          O1-C2-O3-H12 -1°; O1-C2-C4-N5 64°; C2-C4-N5-S6 58°; C4-N5-S6-H15 63°; C2-C4-O7-C8 101°                                        10.7
4          O1-C2-O3-H12 -174°; O1-C2-C4-N5 -7°; C2-C4-N5-S6 -178°; C4-N5-S6-H15 -68°; C2-C4-O7-C8 115°                                   13.2
5          O1-C2-O3-H12 -175°; O1-C2-C4-N5 23°; C2-C4-N5-S6 -150°; C4-N5-S6-H15 -102°; C2-C4-O7-C8 -82°; hydrogen bond O3-H···O7 2.13 Å  15.4